## Calculated conformers of C=C[C@H](O/C=C\F)c1ccccc1 (isolated molecules, atoms numbered as in the SMILES, hydrogens last, ±0.4 kJ/mol)

| conformer | shape | energy above the lowest (kJ/mol) |
| --- | --- | --- |
| 1 | C1-C2-C3-O4 132°; C2-C3-O4-C5 168°; C3-O4-C5-C6 162°; C2-C3-C8-C9 82° | 0.0 |
| 2 | C1-C2-C3-O4 -123°; C2-C3-O4-C5 68°; C3-O4-C5-C6 174°; C2-C3-C8-C9 112° | 1.3 |
| 3 | C1-C2-C3-O4 -124°; C2-C3-O4-C5 174°; C3-O4-C5-C6 -167°; C2-C3-C8-C9 -95° | 2.0 |
| 4 | C1-C2-C3-O4 132°; C2-C3-O4-C5 170°; C3-O4-C5-C6 -16°; C2-C3-C8-C9 -101° | 2.2 |
| 5 | C1-C2-C3-O4 0°; C2-C3-O4-C5 175°; C3-O4-C5-C6 -22°; C2-C3-C8-C9 71° | 2.3 |